Tautomeric equilibria (computed, isolated molecules, 298.15 K, machine-learned potential, ±3 kJ/mol)

tautomer A: tautomer B | ΔH (A to B) (kJ/mol) | ΔG (A to B) (kJ/mol)
COC(=O)CN(C)C(O)=CS(C)(=O)=O: COC(=O)CN(C)C(=O)CS(C)(=O)=O | -53.3 | -53.0
COC(O)=CN(C)C(=O)CS(C)(=O)=O: COC(=O)CN(C)C(=O)CS(C)(=O)=O | -96.5 | -94.2
COC(O)=CN(C)C(O)=CS(C)(=O)=O: COC(=O)CN(C)C(=O)CS(C)(=O)=O | -157.2 | -155.0